Cube of single atoms of Cl, Na and O, Na6Cl6O7, calculated

Start (Å):
O (0.07, 0.07, 0.02); Na (2.36, -0.03, -0.09); Cl (4.57, 0.06, -0.04); O (4.85, 2.09, -0.05); Na (4.86, 4.37, 0.01); Cl (3.03, 4.77, -0.04); O (0.78, 4.75, -0.07); Na (-0.04, 3.20, 0.07); Cl (0.06, -0.01, 3.41); O (3.25, 0.00, 4.79); Na (4.78, 0.74, 4.68); Cl (4.66, 3.00, 4.70); O (4.32, 4.85, 4.83); Na (2.07, 4.66, 4.77); Cl (0.10, 4.55, 4.74); O (0.07, 2.33, 4.87); Na (4.80, 0.01, 2.47); Cl (4.66, 4.79, 2.37); O (0.03, 4.68, 2.37)

Relaxed: Na6Cl6O7
Energy released: 22.7 eV, ±2%

Heated to 2200 K, 1.5 ps at each temperature: Na5Cl4O4, NaClO and ClO2

* * *

Heart of single atoms of Si, Si20

Start (Å):
Si 0.01 2.17 -0.08
Si 1.07 4.26 -0.03
Si 2.85 5.44 -0.08
Si 5.15 5.22 -0.02
Si 6.71 3.84 0.02
Si 7.23 1.66 0.08
Si 6.73 -0.49 0.03
Si 5.27 -2.16 -0.03
Si 3.53 -3.51 0.07
Si 1.92 -5.03 -0.02
Si 0.38 -6.73 0.03
Si -2.05 -5.03 0.14
Si -3.67 -3.64 0.01
Si -5.22 -2.08 0.01
Si -6.66 -0.39 0.08
Si -7.38 1.69 -0.01
Si -6.69 3.75 -0.08
Si -5.09 5.21 -0.05
Si -2.92 5.32 -0.03
Si -0.95 4.32 -0.01

Relaxed: Si20
Energy released: 22.6 eV, ±2%

Relaxed positions (Å):
Si 1.08 0.29 -1.37
Si 1.22 2.27 0.32
Si 1.68 2.59 -1.94
Si 3.46 1.23 -1.44
Si 5.46 0.10 -1.46
Si 4.35 0.25 0.64
Si 4.68 -1.91 -0.18
Si 2.40 -1.16 0.02
Si 2.56 1.03 1.83
Si 0.76 -0.40 1.41
Si -1.44 -0.07 2.08
Si -1.98 -0.45 -0.25
Si -0.88 -0.57 -2.36
Si -1.32 1.67 -1.69
Si -3.53 1.47 -0.89
Si -4.42 -0.68 -0.54
Si -4.76 0.92 1.15
Si -4.84 2.57 2.73
Si -3.22 2.77 1.13
Si -1.06 1.88 0.81

* * *

Star of single atoms of N, N20

Start (Å):
N -0.57 4.00 -0.02
N -0.90 2.54 -0.03
N -1.42 0.96 -0.01
N -1.97 -0.50 -0.05
N -2.45 -2.07 -0.08
N -2.95 -3.57 0.07
N -1.44 -3.01 -0.01
N -0.07 -2.30 0.05
N 1.07 -1.27 -0.00
N 2.38 -0.32 0.03
N 3.66 0.68 -0.04
N 4.87 1.40 0.00
N 2.49 1.72 0.03
N 0.81 1.76 0.06
N -2.36 1.65 -0.00
N -3.89 1.66 -0.13
N -3.62 0.47 0.01
N 1.45 -3.15 -0.06
N 2.68 -3.95 0.02
N 2.37 -2.08 -0.10

Relaxed: N4, 2 N3 and 5 N2 (nitrogen)
Energy released: 4918 kJ/mol, ±2%

Relaxed positions (Å):
N (-0.02, 6.50, -0.20); N (-0.13, 5.41, -0.17); N (-1.65, 1.75, -0.07); N (-1.10, 0.72, -0.16); N (-3.22, -2.99, -0.07); N (-4.26, -4.00, -0.14); N (-2.81, -4.15, -0.09); N (-0.10, -2.50, 0.06); N (0.99, -2.17, 0.08); N (2.71, -0.78, 0.11); N (5.61, 1.16, -0.49); N (6.06, 1.19, 0.51); N (2.67, 2.83, 0.10); N (1.63, 2.50, 0.03); N (-2.20, 2.79, 0.02); N (-4.49, 0.25, -0.07); N (-5.42, -0.32, -0.08); N (1.64, -5.28, 0.14); N (2.01, -6.31, 0.15); N (2.23, -1.99, 0.10)

Heated to 2200 K, 1.5 ps at each temperature: 2 N3 and 7 N2

* * *

Tree of single atoms of H and Li, H4Li8

Start (Å):
Li -0.01 0.07 0.03
Li -0.08 1.38 0.03
Li 0.03 2.65 -0.00
Li -0.00 4.01 -0.03
Li 0.02 5.42 0.07
Li 0.01 6.73 0.04
H -2.86 2.95 0.16
H -1.51 2.50 -0.01
H 1.35 2.47 0.06
H 2.89 2.99 0.07
Li -1.93 5.39 -0.06
Li 1.82 5.31 -0.06

Relaxed: H4Li8
Energy released: 564 kcal/mol, ±2%

Relaxed positions (Å):
Li (1.52, -1.10, 0.64); Li (-0.56, 0.23, -0.20); Li (0.73, 2.30, 0.33); Li (-1.27, 3.62, -0.56); Li (-0.29, 5.36, 1.15); Li (0.87, 8.01, 0.23); H (-1.83, 5.12, 0.24); H (-0.96, 1.92, -0.27); H (1.20, 0.60, 0.46); H (0.65, 4.08, 0.22); Li (-1.48, 6.44, -0.90); Li (1.13, 5.30, -1.04)

Heated to 2200 K, 1.5 ps at each temperature: H2Li6 and H2Li2